# Computed conformers of CC(=O)[C@@H](C#N)NC(=O)c1ccccc1 (gas phase, atoms numbered as in the SMILES, hydrogens last, from a machine-learned potential, ±0.4 kJ/mol)

conformer: shape | ΔE (kJ/mol)
1: C1-C2-C4-C5 57°; C2-C4-N7-C8 146°; C4-N7-C8-O9 7°; N7-C8-C10-C11 -19° | 0.0
2: C1-C2-C4-C5 53°; C2-C4-N7-C8 157°; C4-N7-C8-O9 7°; N7-C8-C10-C11 6° | 1.4
3: C1-C2-C4-C5 71°; C2-C4-N7-C8 78°; C4-N7-C8-O9 11°; N7-C8-C10-C11 -20° | 2.9
4: C1-C2-C4-C5 13°; C2-C4-N7-C8 -54°; C4-N7-C8-O9 -8°; N7-C8-C10-C11 -159° | 8.8
5: C1-C2-C4-C5 -92°; C2-C4-N7-C8 66°; C4-N7-C8-O9 -7°; N7-C8-C10-C11 -161° | 10.8